## Bond dissociation enthalpies (calculated, isolated molecules, 298.15 K, ±1.9 kJ/mol)

### methylsulfonylcyclopropane (CS(=O)(=O)C1CC1)

bond: radicals formed, bond dissociation enthalpy (kJ/mol)
C-S: methyl radical ([CH3]) + O=[S](=O)C1CC1, 305.2
C-S: C[S](=O)=O + [CH]1CC1, 344.0
C-H: [CH2]S(=O)(=O)C1CC1 + hydrogen atom ([H]), 437.0
C-H: CS(=O)(=O)[C]1CC1 + hydrogen atom ([H]), 456.0
C-H: CS(=O)(=O)C1[CH]C1 + hydrogen atom ([H]), 459.1

### CS(=O)(=O)C1CC1O

C-S: methyl radical ([CH3]) + O=[S](=O)C1CC1O, 308.2
C-S: C[S](=O)=O + OC1[CH]C1, 347.2
C-O: CS(=O)(=O)C1[CH]C1 + hydroxyl radical ([OH]), 436.8
C-H: [CH2]S(=O)(=O)C1CC1O + hydrogen atom ([H]), 437.8
C-H: CS(=O)(=O)[C]1CC1O + hydrogen atom ([H]), 448.3
C-H: CS(=O)(=O)C1[CH]C1O + hydrogen atom ([H]), 453.5
C-H: CS(=O)(=O)C1C[C]1O + hydrogen atom ([H]), 439.3
O-H: CS(=O)(=O)C1CC1[O] + hydrogen atom ([H]), 405.7